Distorted molecules: computed positions (Å), displacements from the relaxed shape (Å), forces (eV/Å, ±0.009) and work on the way back, half of force times distance (eV); atoms in the order of the SMILES, hydrogens last

**COC(=O)/C=C/[C@@H]1C[C@H]1C**

atom x y z dx dy dz Fx Fy Fz work
C1 -0.666 -4.286 1.181 0.000 0.000 0.000 -0.034 -0.020 -0.009 0.000
O2 -0.767 -3.021 0.520 0.000 0.000 0.000 0.023 -0.027 0.040 0.000
C3 -0.132 -2.015 1.152 0.000 0.000 0.000 -0.145 -0.198 -0.059 0.000
O4 0.475 -2.164 2.185 0.000 0.000 0.000 0.007 0.078 -0.024 0.000
C5 -0.292 -0.752 0.412 0.000 0.000 0.000 0.075 -1.066 0.674 0.000
C6 0.263 0.372 0.881 0.000 0.000 0.000 -0.665 -4.477 0.435 0.000
C7 0.081 1.452 0.069 -0.125 -0.243 -0.174 5.089 9.568 6.811 2.073
C8 -0.953 2.061 -0.662 0.000 0.000 0.000 -3.028 -0.641 -1.918 0.000
C9 0.392 1.823 -1.257 0.000 0.000 0.000 0.290 -1.119 -3.254 0.000
C10 1.186 2.976 -1.803 0.000 0.000 0.000 0.247 -0.061 0.496 0.000
H11 0.375 -4.587 1.265 0.000 0.000 0.000 0.010 0.000 -0.001 0.000
H12 -1.219 -4.983 0.562 0.000 0.000 0.000 0.011 0.005 0.011 0.000
H13 -1.099 -4.228 2.176 0.000 0.000 0.000 0.007 0.000 -0.015 0.000
H14 -0.867 -0.790 -0.503 0.000 0.000 0.000 0.012 0.020 -0.021 0.000
H15 0.816 0.291 1.810 0.000 0.000 0.000 0.037 0.490 -0.185 0.000
H16 0.622 2.504 0.826 0.000 0.000 0.000 -1.325 -2.631 -1.819 0.000
H17 -1.305 3.081 -0.616 0.000 0.000 0.000 0.187 -0.088 0.604 0.000
H18 -1.720 1.312 -0.788 0.000 0.000 0.000 -0.538 0.191 -0.887 0.000
H19 0.525 0.875 -1.762 0.000 0.000 0.000 -0.235 0.095 -0.991 0.000
H20 0.901 3.193 -2.832 0.000 0.000 0.000 -0.063 -0.114 0.056 0.000
H21 1.006 3.875 -1.211 0.000 0.000 0.000 -0.001 -0.022 0.061 0.000
H22 2.255 2.767 -1.782 0.000 0.000 0.000 0.040 0.017 -0.006 0.000

Sum of the work: 2.073 eV. Energy above the relaxed shape: 2.465 eV

**CS[C@H]1CC[C@@H](CC(=O)O)CC1**

atom x y z dx dy dz Fx Fy Fz work
C1 -1.454 -0.753 3.400 -0.001 0.141 -0.111 2.691 -6.309 2.278 0.573
S2 -1.126 -1.721 1.919 -0.049 -0.066 -0.005 -0.337 1.544 -0.765 0.041
C3 -1.685 -0.296 0.739 -0.025 0.044 -0.071 -1.487 -2.509 1.610 0.094
C4 -0.852 0.877 0.857 -0.065 -0.036 0.011 4.599 0.513 2.311 0.146
C5 0.646 0.600 0.217 0.051 -0.075 -0.033 -4.446 4.576 -1.657 0.258
C6 0.471 0.140 -1.262 -0.035 0.015 -0.090 7.201 0.383 5.822 0.385
C7 1.901 -0.111 -1.734 0.007 0.036 0.018 2.534 -0.672 -4.100 0.040
C8 2.856 1.141 -1.816 0.104 0.057 -0.016 0.403 -1.853 5.768 0.078
O9 3.888 1.271 -1.063 0.085 0.030 0.173 -3.335 -0.177 -3.982 0.489
O10 2.150 2.143 -2.340 -0.049 0.092 0.231 0.009 -0.988 -0.649 0.121
C11 -0.184 -1.041 -1.149 0.152 0.108 0.044 -6.643 -8.660 -0.730 0.989
C12 -1.851 -0.818 -0.663 -0.127 0.085 -0.054 6.895 -9.235 8.114 1.049
H13 -2.429 -0.674 3.640 0.075 -0.057 0.076 -3.283 1.173 0.197 0.149
H14 -0.777 -0.015 3.634 0.053 0.007 -0.062 1.098 1.886 0.198 -0.030
H15 -1.199 -1.665 4.307 0.047 -0.027 0.030 -0.347 2.467 -2.363 0.077
H16 -2.626 -0.097 1.226 0.044 -0.007 0.084 -0.713 0.167 -0.107 0.021
H17 -0.739 1.366 1.961 -0.041 0.079 0.094 -0.369 -1.408 -2.579 0.169
H18 -1.353 1.567 0.279 -0.053 -0.126 0.007 -0.691 2.176 -1.352 0.124
H19 1.229 0.089 0.839 0.088 0.129 -0.032 1.981 -3.200 2.159 0.154
H20 1.150 1.552 0.223 -0.014 -0.056 -0.037 0.034 0.816 -0.140 0.020
H21 0.078 0.880 -1.759 0.066 0.009 0.043 -2.557 3.615 -2.899 0.130
H22 2.443 -0.910 -1.189 0.022 -0.022 -0.035 -0.583 0.573 -0.097 0.011
H23 1.911 -0.488 -2.908 0.115 0.039 -0.137 -0.305 0.663 2.686 0.189
H24 2.821 2.755 -2.524 0.010 -0.042 0.015 1.185 2.387 -0.367 0.047
H25 0.193 -2.048 -0.455 0.016 -0.122 0.163 -0.434 3.415 -1.978 0.373
H26 -0.384 -1.420 -2.193 0.043 0.097 0.024 0.424 -0.412 0.840 0.001
H27 -2.127 -0.269 -1.318 0.118 -0.096 -0.083 -4.257 7.060 -7.757 0.268
H28 -2.344 -1.871 -0.611 -0.031 -0.052 0.007 0.735 2.007 -0.464 0.065

Sum of the work: 6.030 eV. Energy above the relaxed shape: 6.313 eV

**C=C[C@@H](CC)OC/C=C\C(=C)C**

atom x y z dx dy dz Fx Fy Fz work
C1 -1.442 -1.110 2.200 0.000 0.000 0.000 0.015 -0.020 -0.035 0.000
C2 -1.596 -1.105 0.877 0.000 0.000 0.000 0.007 0.007 0.034 0.000
C3 -0.677 -1.800 -0.082 0.000 0.000 0.000 -0.023 -0.021 -0.063 0.000
C4 -1.397 -2.855 -0.905 0.000 0.000 0.000 0.010 -0.025 0.038 0.000
C5 -1.946 -3.993 -0.057 0.000 0.000 0.000 -0.015 -0.026 -0.022 0.000
O6 -0.125 -0.876 -1.010 0.000 0.000 0.000 -0.082 -0.102 0.168 0.000
C7 0.793 0.024 -0.412 0.000 0.000 0.000 -0.364 -1.224 -0.153 0.000
C8 1.314 0.912 -1.491 0.000 0.000 0.000 -2.437 -7.804 0.225 0.000
C9 1.573 2.039 -1.092 -0.093 -0.158 0.268 3.699 9.360 -7.701 1.943
C10 1.631 3.000 -0.128 0.000 0.000 0.000 -0.578 0.612 3.917 0.000
C11 2.009 2.515 1.061 0.000 0.000 0.000 0.257 0.604 1.134 0.000
C12 1.165 4.419 -0.291 0.000 0.000 0.000 -0.011 -0.201 -0.484 0.000
H13 -0.615 -1.635 2.662 0.000 0.000 0.000 -0.007 0.011 -0.005 0.000
H14 -2.134 -0.601 2.854 0.000 0.000 0.000 -0.016 0.007 0.013 0.000
H15 -2.425 -0.571 0.423 0.000 0.000 0.000 -0.002 0.002 0.000 0.000
H16 0.137 -2.273 0.486 0.000 0.000 0.000 0.000 0.002 -0.001 0.000
H17 -2.201 -2.366 -1.458 0.000 0.000 0.000 -0.017 0.008 -0.012 0.000
H18 -0.689 -3.235 -1.642 0.000 0.000 0.000 -0.002 0.005 -0.001 0.000
H19 -1.149 -4.479 0.508 0.000 0.000 0.000 -0.003 0.004 -0.006 0.000
H20 -2.418 -4.748 -0.684 0.000 0.000 0.000 0.010 0.008 0.010 0.000
H21 -2.686 -3.636 0.657 0.000 0.000 0.000 0.003 0.004 0.007 0.000
H22 1.608 -0.552 0.050 0.000 0.000 0.000 -0.001 -0.067 0.033 0.000
H23 0.318 0.608 0.381 0.000 0.000 0.000 -0.014 -0.011 0.006 0.000
H24 1.380 0.447 -2.466 0.000 0.000 0.000 0.232 0.465 0.016 0.000
H25 1.975 2.727 -2.256 0.000 0.000 0.000 -0.847 -1.444 2.773 0.000
H26 2.396 1.511 1.166 0.000 0.000 0.000 -0.140 -0.012 0.025 0.000
H27 1.968 3.130 1.950 0.000 0.000 0.000 0.276 0.032 0.068 0.000
H28 1.158 4.944 0.661 0.000 0.000 0.000 0.051 -0.115 0.028 0.000
H29 0.161 4.448 -0.715 0.000 0.000 0.000 0.010 -0.002 -0.004 0.000
H30 1.818 4.958 -0.980 0.000 0.000 0.000 -0.010 -0.058 -0.004 0.000

Sum of the work: 1.943 eV. Energy above the relaxed shape: 2.398 eV

**CC(=O)ONCc1ccccc1**

atom x y z dx dy dz Fx Fy Fz work
C1 -2.148 1.753 1.068 -0.015 -0.090 0.017 -1.629 2.760 0.220 0.110
C2 -1.821 0.344 1.072 0.037 -0.028 0.030 -7.108 1.592 -5.799 0.241
O3 -2.360 -0.477 0.393 0.022 -0.040 0.075 -1.822 -1.758 -2.331 0.072
O4 -0.992 0.081 1.848 -0.073 0.029 -0.109 9.535 -3.265 8.535 0.861
N5 -0.539 -1.392 1.891 0.004 -0.052 -0.048 2.972 3.874 3.854 0.187
C6 0.853 -1.343 1.417 0.028 0.045 0.013 -1.987 -0.341 -1.701 0.047
C7 0.949 -0.832 -0.028 -0.047 -0.074 -0.077 2.917 6.463 9.914 0.689
C8 1.404 0.572 -0.008 -0.013 0.007 0.061 -0.050 -2.466 -2.240 0.077
C9 1.673 1.214 -1.143 0.159 0.044 0.175 -3.289 -4.412 -5.477 0.838
C10 1.206 0.474 -2.432 0.015 0.021 0.033 1.218 -0.432 1.555 -0.030
C11 0.822 -0.846 -2.261 0.049 0.024 0.096 -1.790 0.190 -3.753 0.222
C12 0.550 -1.463 -1.021 -0.127 0.006 0.087 0.375 -0.300 -7.027 0.330
H13 -1.979 2.179 2.069 -0.130 -0.113 0.073 0.477 0.095 -0.563 0.057
H14 -1.568 2.233 0.277 -0.025 -0.061 0.024 0.074 0.183 0.359 0.002
H15 -3.223 1.990 0.871 -0.039 -0.021 0.029 0.866 -0.730 -0.156 0.011
H16 -1.209 -1.738 1.332 -0.033 -0.002 0.092 -2.403 -1.959 -3.285 0.110
H17 1.031 -2.344 1.244 -0.042 0.106 -0.129 0.632 -2.661 0.351 0.177
H18 1.561 -1.010 2.166 0.083 -0.098 0.031 -0.271 0.610 -0.095 0.043
H19 1.746 1.112 0.782 0.077 -0.010 -0.043 0.249 0.633 3.147 0.061
H20 1.678 2.181 -1.380 -0.166 -0.015 0.016 1.196 4.056 0.228 0.128
H21 1.257 0.835 -3.498 -0.010 -0.085 -0.062 0.180 0.078 1.573 0.053
H22 0.475 -1.450 -3.221 -0.048 -0.017 0.025 0.916 1.339 2.005 0.008
H23 0.395 -2.439 -1.184 0.050 0.058 -0.155 -1.258 -3.551 0.685 0.188

Sum of the work: 4.481 eV. Energy above the relaxed shape: 4.431 eV